# Conformers, computed (isolated molecules, atoms numbered as in the SMILES, hydrogens last, from a machine-learned potential, ±0.4 kJ/mol)

## COCC1=C[C@H]1[SiH3]

conformer	shape	relative energy (kJ/mol)
1	C1-O2-C3-C4 -72°; O2-C3-C4-C5 -2°	0.00
2	C1-O2-C3-C4 73°; O2-C3-C4-C5 -127°	0.49
3	C1-O2-C3-C4 72°; O2-C3-C4-C5 2°	0.62
4	C1-O2-C3-C4 179°; O2-C3-C4-C5 -1°	1.59
5	C1-O2-C3-C4 -177°; O2-C3-C4-C5 -134°	2.82

## CC(C)(C)n1ccc(S(=O)(=O)N[C@H]2CCCCCO2)n1

conformer	shape	relative energy (kJ/mol)
1	C1-C2-N5-C6 -124°; C7-C8-S9-O10 -139°; C8-S9-N12-C13 54°; S9-N12-C13-C14 57°	0.00
2	C1-C2-N5-C6 4°; C7-C8-S9-O10 -16°; C8-S9-N12-C13 47°; S9-N12-C13-C14 52°	0.44
3	C1-C2-N5-C6 -122°; C7-C8-S9-O10 -1°; C8-S9-N12-C13 -62°; S9-N12-C13-C14 106°	5.54
4	C1-C2-N5-C6 180°; C7-C8-S9-O10 20°; C8-S9-N12-C13 -101°; S9-N12-C13-C14 70°	10.48

## COC(=O)c1cc(C2CC2)ccc1C1CC1

conformer	shape	relative energy (kJ/mol)
1	C1-O2-C3-O4 -1°; O2-C3-C5-C6 -27°; C6-C7-C8-C9 -34°; C12-C13-C14-C15 34°	0.00
2	C1-O2-C3-O4 1°; O2-C3-C5-C6 26°; C6-C7-C8-C9 144°; C12-C13-C14-C15 -104°	0.41
3	C1-O2-C3-O4 -2°; O2-C3-C5-C6 146°; C6-C7-C8-C9 145°; C12-C13-C14-C15 110°	2.68
4	C1-O2-C3-O4 -1°; O2-C3-C5-C6 -26°; C6-C7-C8-C9 55°; C12-C13-C14-C15 32°	4.11

## COC(F)(F)[C@H]1C[C@H](C(=O)O)[C@H](NO)CN1C(C)=O

conformer	shape	relative energy (kJ/mol)
1	C1-O2-C3-F4 57°; O2-C3-C6-C7 -178°; C7-C8-C9-O10 -123°; C8-C9-O11-H27 180°; C8-C12-N13-O14 177°; hydrogen bond N13-H···O10 2.22 Å; hydrogen bond O14-H···O19 1.95 Å	0.00
2	C1-O2-C3-F4 58°; O2-C3-C6-C7 63°; C7-C8-C9-O10 -15°; C8-C9-O11-H27 178°; C8-C12-N13-O14 175°; hydrogen bond O14-H···O19 1.96 Å	2.28
3	C1-O2-C3-F4 -57°; O2-C3-C6-C7 -61°; C7-C8-C9-O10 -19°; C8-C9-O11-H27 176°; C8-C12-N13-O14 82°	7.71
4	C1-O2-C3-F4 -61°; O2-C3-C6-C7 63°; C7-C8-C9-O10 -1°; C8-C9-O11-H27 180°; C8-C12-N13-O14 -179°	7.91
5	C1-O2-C3-F4 60°; O2-C3-C6-C7 -58°; C7-C8-C9-O10 -179°; C8-C9-O11-H27 180°; C8-C12-N13-O14 169°	19.43

## COC(F)(F)[C@H]1C[C@H](C(=O)O)[C@@H](NO)CN1C(C)=O

conformer	shape	relative energy (kJ/mol)
1	C1-O2-C3-F4 59°; O2-C3-C6-C7 -60°; C7-C8-C9-O10 -114°; C8-C9-O11-H27 -180°; C8-C12-N13-O14 49°; hydrogen bond N13-H···O10 2.29 Å	0.00
2	C1-O2-C3-F4 58°; O2-C3-C6-C7 60°; C7-C8-C9-O10 -114°; C8-C9-O11-H27 -180°; C8-C12-N13-O14 48°; hydrogen bond N13-H···O10 2.30 Å	1.46
3	C1-O2-C3-F4 60°; O2-C3-C6-C7 -60°; C7-C8-C9-O10 129°; C8-C9-O11-H27 -178°; C8-C12-N13-O14 -76°	4.43
4	C1-O2-C3-F4 62°; O2-C3-C6-C7 -62°; C7-C8-C9-O10 3°; C8-C9-O11-H27 -180°; C8-C12-N13-O14 -55°	4.61
5	C1-O2-C3-F4 -57°; O2-C3-C6-C7 -59°; C7-C8-C9-O10 -44°; C8-C9-O11-H27 -179°; C8-C12-N13-O14 -76°	5.10

## COC(F)(F)[C@H]1C[C@@H](C(=O)O)[C@H](NO)CN1C(C)=O

conformer	shape	relative energy (kJ/mol)
1	C1-O2-C3-F4 59°; O2-C3-C6-C7 58°; C7-C8-C9-O10 6°; C8-C9-O11-H27 -178°; C8-C12-N13-O14 179°; hydrogen bond O14-H···O19 1.99 Å	0.00
2	C1-O2-C3-F4 53°; O2-C3-C6-C7 175°; C7-C8-C9-O10 159°; C8-C9-O11-H27 -177°; C8-C12-N13-O14 -179°; hydrogen bond O14-H···O19 2.02 Å	4.63
3	C1-O2-C3-F4 -57°; O2-C3-C6-C7 57°; C7-C8-C9-O10 -9°; C8-C9-O11-H27 -4°; C8-C12-N13-O14 171°; hydrogen bond N13-H···O19 2.23 Å	5.98
4	C1-O2-C3-F4 56°; O2-C3-C6-C7 175°; C7-C8-C9-O10 -95°; C8-C9-O11-H27 -178°; C8-C12-N13-O14 -67°; hydrogen bond O14-H···O19 1.88 Å	16.81